**Geometry and vibrations (calculated, isolated molecules, Å, at the energy minimum)**

CC(=O)NC/C=C/N, C5H10N2O:

18
CC(=O)NC/C=C/N
C -2.31 0.07 -1.02
H -0.63 -1.65 -0.04
H -4.05 0.57 -1.92
H -0.50 -0.86 1.53
C -1.47 0.31 0.00
H -2.27 -0.88 -1.53
H 1.06 0.28 -0.68
N 0.89 -0.22 0.18
H -3.42 1.77 -0.96
C -0.46 -0.69 0.45
C 1.94 -0.47 1.01
N -3.21 0.98 -1.56
C 3.27 0.07 0.56
O 1.81 -1.09 2.05
H -1.50 1.26 0.52
H 3.19 0.78 -0.26
H 3.76 0.55 1.41
H 3.89 -0.77 0.25

Frequencies (harmonic, cm-1): 17, 54, 67, 117, 200, 228, 301, 338, 360, 438, 484, 533, 622, 645, 649, 820, 892, 969, 994, 1016, 1057, 1062, 1115, 1154, 1224, 1262, 1287, 1333, 1355, 1401, 1415, 1479, 1495, 1515, 1546, 1658, 1737, 1745, 3030, 3056, 3107, 3136, 3150, 3154, 3169, 3565, 3655, 3670
Zero-point energy: 96.2 kcal/mol
Entropy at 298.15 K (vibrations below 60 cm^-1 counted as 60): 408.2 J/(mol K)
Rotational constants (GHz): 6.640, 0.743, 0.694

C=C[C@H](C#CC)O/C=C\CN, C9H13NO:

24
C=C[C@H](C#CC)O/C=C\CN
C -1.06 -0.07 1.20
C -3.62 -0.14 0.44
H 0.48 0.87 2.26
C 0.11 -2.25 2.66
C 0.86 -1.22 2.29
H 0.62 2.19 0.47
H 1.30 2.63 -1.80
H -0.95 -2.28 2.45
H -3.91 -1.14 0.15
H 1.92 -1.20 2.50
O 1.19 0.20 0.45
H 0.25 0.32 -3.41
H 3.00 0.82 -2.57
H -4.27 0.20 1.24
C -2.22 -0.10 0.86
H -3.77 0.52 -0.42
C 1.42 1.63 -1.41
H 0.54 -3.09 3.18
C 1.96 0.58 -2.33
H 1.59 -0.08 -4.23
C 0.35 0.00 1.59
H 1.95 -0.38 -1.82
N 1.21 0.60 -3.59
C 1.04 1.41 -0.15

Frequencies (harmonic, cm-1): 16, 18, 40, 62, 75, 108, 136, 147, 246, 260, 266, 309, 336, 373, 406, 510, 531, 570, 620, 724, 761, 818, 861, 920, 939, 958, 982, 991, 1015, 1055, 1059, 1068, 1078, 1107, 1158, 1182, 1194, 1263, 1317, 1327, 1337, 1375, 1395, 1419, 1448, 1457, 1491, 1493, 1517, 1655, 1699, 1726, 2318, 2986, 3025, 3051, 3063, 3126, 3127, 3152, 3154, 3179, 3197, 3250, 3496, 3584
Zero-point energy: 126.6 kcal/mol
Entropy at 298.15 K (vibrations below 60 cm^-1 counted as 60): 488.9 J/(mol K)
Rotational constants (GHz): 1.254, 0.601, 0.469

CC(=O)Nc1ccc2cnccc2c1, C11H10N2O:

24
CC(=O)Nc1ccc2cnccc2c1
H 2.56 2.97 -2.59
H 1.35 -3.03 0.25
C 0.82 -2.09 0.22
C -1.14 -3.12 1.36
H 2.39 -1.05 -0.76
N -2.34 -3.09 1.87
C -1.17 -0.78 0.73
N 1.39 1.31 -0.99
C -2.47 -0.75 1.29
C 1.39 -0.99 -0.34
O -0.11 3.03 -0.79
C 0.70 0.25 -0.38
H 1.48 4.35 -2.26
C -3.00 -1.90 1.83
C -0.49 -2.01 0.77
H 2.30 1.09 -1.34
H -0.62 -4.08 1.39
H -3.05 0.16 1.28
H -3.99 -1.90 2.26
H -1.09 1.30 0.12
C 0.97 2.61 -1.16
H 2.69 3.87 -1.08
C -0.57 0.36 0.15
C 2.00 3.50 -1.83

Frequencies (harmonic, cm-1): 19, 47, 60, 131, 146, 181, 286, 304, 312, 394, 415, 473, 496, 523, 538, 553, 609, 622, 665, 671, 764, 786, 802, 813, 836, 920, 936, 946, 967, 971, 974, 993, 1026, 1056, 1058, 1159, 1185, 1199, 1246, 1268, 1279, 1299, 1368, 1387, 1404, 1433, 1442, 1478, 1497, 1509, 1521, 1574, 1624, 1637, 1679, 1768, 3054, 3127, 3144, 3166, 3171, 3182, 3190, 3200, 3247, 3636
Zero-point energy: 119.2 kcal/mol
Entropy at 298.15 K (vibrations below 60 cm^-1 counted as 60): 451.1 J/(mol K)
Rotational constants (GHz): 1.948, 0.375, 0.315

CO/C=N\OC(=O)CC#N, C5H6N2O3:

16
CO/C=N\OC(=O)CC#N
O -0.17 -1.59 0.72
C -0.20 1.72 -1.27
N 2.04 2.23 1.44
H -0.99 -2.48 -0.98
C 1.27 2.50 0.62
H 0.19 -2.76 2.33
H -0.54 3.35 0.04
O -0.18 0.58 -0.54
H -1.10 -3.37 1.27
O -0.60 1.85 -2.38
C -0.63 -1.56 -0.53
H 0.78 3.59 -1.10
H 0.62 -3.52 0.78
C 0.32 2.87 -0.42
N -0.69 -0.52 -1.27
C -0.12 -2.90 1.30

Frequencies (harmonic, cm-1): 16, 30, 64, 76, 139, 149, 166, 272, 321, 344, 404, 489, 544, 595, 689, 715, 917, 923, 951, 968, 994, 1073, 1168, 1185, 1219, 1255, 1299, 1326, 1360, 1455, 1483, 1508, 1513, 1723, 1848, 2308, 3046, 3076, 3125, 3140, 3178, 3181
Zero-point energy: 71.8 kcal/mol
Entropy at 298.15 K (vibrations below 60 cm^-1 counted as 60): 437.0 J/(mol K)
Rotational constants (GHz): 1.909, 0.846, 0.597

OC(O)(CC1CC1)C1CCC1, C9H16O2:

27
OC(O)(CC1CC1)C1CCC1
H -2.49 -0.08 -1.38
O 0.21 -0.83 1.17
H -2.91 -2.92 -0.74
C 0.53 -0.41 -0.14
H 0.78 1.38 -1.27
O 1.85 -0.82 -0.46
C 1.20 3.21 1.11
H -0.14 -3.20 -1.70
H 2.49 1.49 0.62
H 2.05 3.86 1.25
C 0.99 2.11 2.12
H -0.50 1.46 -0.07
H 1.87 -1.77 -0.37
C 0.52 1.11 -0.25
C -0.47 -1.05 -1.08
H -0.53 -2.93 0.02
H 0.33 3.68 0.70
C 1.46 1.78 0.72
H -0.20 -0.75 -2.10
H -2.17 -0.75 0.24
H 0.74 -0.31 1.77
C -2.19 -2.32 -1.28
C -0.69 -2.58 -1.00
H -2.40 -2.38 -2.35
H 1.69 2.02 2.93
C -1.98 -0.86 -0.83
H -0.03 1.86 2.37

Frequencies (harmonic, cm-1): 58, 74, 102, 121, 144, 208, 286, 288, 323, 331, 334, 408, 424, 464, 553, 596, 686, 768, 785, 793, 817, 844, 876, 895, 916, 942, 948, 968, 986, 1003, 1037, 1049, 1061, 1082, 1098, 1133, 1152, 1194, 1196, 1208, 1211, 1226, 1253, 1262, 1264, 1274, 1288, 1292, 1309, 1354, 1368, 1420, 1469, 1474, 1480, 1484, 1491, 1518, 1520, 3041, 3066, 3068, 3072, 3073, 3091, 3118, 3128, 3138, 3139, 3146, 3181, 3226, 3240, 3804, 3816
Zero-point energy: 150.8 kcal/mol
Entropy at 298.15 K (vibrations below 60 cm^-1 counted as 60): 438.9 J/(mol K)
Rotational constants (GHz): 2.412, 0.612, 0.571